## Tautomers, computed (gas phase, 298.15 K, machine-learned potential, ±0.4 kcal/mol)

tautomer A	tautomer B	ΔH (A to B) (kcal/mol)	ΔG (A to B) (kcal/mol)
O=CC1C2CCCC12	OC=C1C2CCCC12	20.5	20.2
O=S1(=O)CCC=C1S	O=S1(=O)CCCC1=S	5.0	5.2
CC(=O)C1CCC1CF	C=C(O)C1CCC1CF	11.4	12.6
CC(=O)C1CCC1CF	CC(O)=C1CCC1CF	10.2	10.8
CC(=O)C1CCC1N	CC(O)=C1CCC1N	9.0	9.6
CC(=O)C1CCC1N	C=C(O)C1CCC1N	10.6	11.6
CC(=O)CC1CCC1	C=C(O)CC1CCC1	11.6	12.3
CC(=O)CC1CCC1	CC(O)=CC1CCC1	10.8	11.3
CC(=O)NC1CCC1	C=C(O)NC1CCC1	24.3	25.2
CC(=O)NC1CCC1	CC(O)=NC1CCC1	12.8	13.1
CC(=O)NC1CCC1F	C=C(O)NC1CCC1F	24.2	24.7
CC(=O)NC1CCC1F	CC(O)=NC1CCC1F	11.5	12.2